Calculated positions (Å), molecules relaxed and distorted. Atoms in the order of the SMILES, hydrogens last

# C#CC[C@H]1C=C[C@H](c2ccc(N)cc2)C=C1

11.793 eV higher:
atom	x (Å)	y (Å)	z (Å)
C1	-3.348	-3.812	2.832
C2	-2.068	-3.478	2.825
C3	-0.836	-2.993	2.373
C4	-0.724	-2.258	1.345
C5	-1.417	-1.131	1.261
C6	-0.828	0.208	1.235
C7	0.514	0.502	0.829
C8	0.491	1.535	-0.268
C9	0.052	0.859	-1.682
C10	0.232	1.577	-2.820
C11	0.867	2.834	-2.694
N12	1.064	3.484	-3.774
C13	1.549	3.300	-1.657
C14	1.295	2.498	-0.364
C15	1.389	-0.547	0.712
C16	0.952	-1.992	0.947
H17	-4.119	-4.105	2.862
H18	0.050	-3.853	2.421
H19	-0.278	-2.567	3.329
H20	-0.936	-2.924	0.504
H21	-2.484	-1.203	1.427
H22	-1.535	0.982	1.255
H23	0.856	1.208	1.574
H24	-0.132	-0.257	-1.751
H25	-0.034	1.201	-3.660
H26	1.097	3.058	-4.730
H27	1.736	4.219	-4.006
H28	1.867	4.170	-1.518
H29	1.515	3.018	0.593
H30	2.417	-0.528	0.630
H31	1.409	-2.885	0.752

Relaxed:
atom	x (Å)	y (Å)	z (Å)
C1	-3.275	-3.927	2.820
C2	-2.138	-3.554	2.674
C3	-0.771	-3.086	2.458
C4	-0.620	-2.265	1.159
C5	-1.474	-1.035	1.203
C6	-0.995	0.206	1.090
C7	0.451	0.534	0.858
C8	0.629	1.346	-0.413
C9	0.206	0.836	-1.639
C10	0.371	1.557	-2.812
C11	0.973	2.818	-2.790
N12	1.087	3.571	-3.963
C13	1.397	3.335	-1.567
C14	1.224	2.603	-0.397
C15	1.303	-0.702	0.817
C16	0.826	-1.942	0.933
H17	-4.273	-4.261	2.962
H18	-0.100	-3.946	2.421
H19	-0.458	-2.468	3.302
H20	-0.971	-2.908	0.345
H21	-2.534	-1.189	1.358
H22	-1.676	1.046	1.137
H23	0.800	1.166	1.684
H24	-0.260	-0.140	-1.674
H25	0.031	1.145	-3.754
H26	1.113	3.016	-4.803
H27	1.839	4.239	-3.950
H28	1.858	4.314	-1.532
H29	1.563	3.022	0.542
H30	2.363	-0.549	0.656
H31	1.509	-2.782	0.873

# C#CC[C@@H]1CC[C@@H](N)C1

0.596 eV higher:
atom	x (Å)	y (Å)	z (Å)
C1	-0.648	2.567	-2.048
C2	-1.276	1.769	-1.433
C3	-1.938	0.697	-0.721
C4	-0.954	-0.115	0.131
C5	-0.060	0.642	1.127
C6	1.336	0.245	0.915
C7	1.249	-1.091	0.210
N8	0.986	-2.133	1.201
C9	0.122	-0.899	-0.754
H10	-0.192	3.381	-2.627
H11	-2.649	1.150	0.022
H12	-2.444	0.058	-1.334
H13	-1.505	-0.882	0.625
H14	-0.409	0.423	2.168
H15	-0.256	1.738	1.001
H16	1.835	0.991	0.263
H17	1.952	0.182	1.854
H18	2.205	-1.308	-0.386
H19	0.865	-3.043	0.690
H20	1.739	-2.250	1.824
H21	0.363	-0.298	-1.577
H22	-0.264	-1.837	-1.136

Relaxed:
atom	x (Å)	y (Å)	z (Å)
C1	-0.677	2.613	-2.067
C2	-1.253	1.754	-1.445
C3	-1.917	0.698	-0.681
C4	-0.940	-0.158	0.131
C5	-0.106	0.650	1.154
C6	1.359	0.251	0.914
C7	1.287	-1.092	0.190
N8	0.971	-2.142	1.161
C9	0.092	-0.893	-0.734
H10	-0.185	3.373	-2.620
H11	-2.646	1.157	-0.009
H12	-2.479	0.065	-1.371
H13	-1.532	-0.898	0.668
H14	-0.418	0.402	2.166
H15	-0.245	1.721	1.017
H16	1.845	0.976	0.259
H17	1.941	0.192	1.834
H18	2.204	-1.293	-0.374
H19	0.868	-3.033	0.692
H20	1.729	-2.247	1.823
H21	0.393	-0.261	-1.573
H22	-0.290	-1.832	-1.138

# CC(C)(C)C[C@@H](Cl)C(=O)O

Relaxed:
atom	x (Å)	y (Å)	z (Å)
C1	0.989	-1.905	0.882
C2	0.319	-0.553	0.647
C3	-1.196	-0.749	0.598
C4	0.675	0.381	1.803
C5	0.872	-0.004	-0.679
C6	0.246	1.291	-1.158
Cl7	1.309	2.077	-2.375
C8	-1.078	1.092	-1.869
O9	-1.364	0.139	-2.540
O10	-1.903	2.135	-1.667
H11	0.750	-2.603	0.079
H12	2.073	-1.799	0.930
H13	0.650	-2.343	1.822
H14	-1.536	-1.227	1.517
H15	-1.487	-1.376	-0.244
H16	-1.725	0.202	0.516
H17	1.753	0.538	1.861
H18	0.193	1.354	1.706
H19	0.346	-0.051	2.749
H20	1.942	0.169	-0.558
H21	0.747	-0.746	-1.470
H22	0.126	2.023	-0.365
H23	-2.699	1.959	-2.185

0.529 eV higher:
atom	x (Å)	y (Å)	z (Å)
C1	0.989	-1.905	0.882
C2	0.319	-0.553	0.647
C3	-1.196	-0.749	0.598
C4	0.675	0.381	1.803
C5	0.872	-0.004	-0.679
C6	0.246	1.291	-1.158
Cl7	1.309	2.077	-2.375
C8	-1.078	1.092	-1.869
O9	-1.364	0.139	-2.540
O10	-1.903	2.135	-1.667
H11	0.702	-2.743	-0.083
H12	2.073	-1.799	0.930
H13	0.650	-2.343	1.822
H14	-1.536	-1.227	1.517
H15	-1.487	-1.376	-0.244
H16	-1.725	0.202	0.516
H17	1.753	0.538	1.861
H18	0.193	1.354	1.706
H19	0.346	-0.051	2.749
H20	1.942	0.169	-0.558
H21	0.747	-0.746	-1.470
H22	0.126	2.023	-0.365
H23	-2.699	1.959	-2.185